Bond lengths and angles, calculated (isolated molecules, atoms numbered as in the SMILES, hydrogens last)

**CO[C@@](O)(C[S@](C)=O)C(F)(F)F**

{"bond": "C1-O2", "length_angstrom": 1.430}
{"bond": "O2-C3", "length_angstrom": 1.401}
{"bond": "C3-O4", "length_angstrom": 1.378}
{"bond": "C3-C5", "length_angstrom": 1.532}
{"bond": "C5-S6", "length_angstrom": 1.814}
{"bond": "S6-C7", "length_angstrom": 1.790}
{"bond": "S6=O8", "length_angstrom": 1.497}
{"bond": "C3-C9", "length_angstrom": 1.546}
{"bond": "C9-F10", "length_angstrom": 1.334}
{"bond": "C9-F11", "length_angstrom": 1.330}
{"bond": "C9-F12", "length_angstrom": 1.336}

{"angle": "C1-O2-C3", "value_degrees": 116.8}
{"angle": "O2-C3-O4", "value_degrees": 114.2}
{"angle": "O2-C3-C5", "value_degrees": 106.1}
{"angle": "O2-C3-C9", "value_degrees": 110.2}
{"angle": "O4-C3-C5", "value_degrees": 112.9}
{"angle": "O4-C3-C9", "value_degrees": 105.3}
{"angle": "C5-C3-C9", "value_degrees": 108.1}
{"angle": "C3-C5-S6", "value_degrees": 114.6}
{"angle": "C5-S6-C7", "value_degrees": 100.4}
{"angle": "C5-S6-O8", "value_degrees": 106.8}
{"angle": "C7-S6-O8", "value_degrees": 106.6}
{"angle": "C3-C9-F10", "value_degrees": 111.2}
{"angle": "C3-C9-F11", "value_degrees": 111.8}
{"angle": "C3-C9-F12", "value_degrees": 110.5}

**CS(=O)(=O)[C@@]1(Cl)CCCSC1**

{"bond": "C1-S2", "length_angstrom": 1.765}
{"bond": "S2=O3", "length_angstrom": 1.431}
{"bond": "S2=O4", "length_angstrom": 1.436}
{"bond": "S2-C5", "length_angstrom": 1.828}
{"bond": "C5-Cl6", "length_angstrom": 1.782}
{"bond": "C5-C7", "length_angstrom": 1.529}
{"bond": "C7-C8", "length_angstrom": 1.525}
{"bond": "C8-C9", "length_angstrom": 1.520}
{"bond": "C9-S10", "length_angstrom": 1.806}
{"bond": "S10-C11", "length_angstrom": 1.802}
{"bond": "C11-C5", "length_angstrom": 1.526}

{"angle": "C1-S2-O3", "value_degrees": 108.2}
{"angle": "C1-S2-O4", "value_degrees": 108.1}
{"angle": "C1-S2-C5", "value_degrees": 105.8}
{"angle": "O3-S2-O4", "value_degrees": 120.0}
{"angle": "O3-S2-C5", "value_degrees": 108.2}
{"angle": "O4-S2-C5", "value_degrees": 105.7}
{"angle": "S2-C5-Cl6", "value_degrees": 107.4}
{"angle": "S2-C5-C7", "value_degrees": 105.5}
{"angle": "S2-C5-C11", "value_degrees": 109.6}
{"angle": "Cl6-C5-C7", "value_degrees": 110.4}
{"angle": "Cl6-C5-C11", "value_degrees": 110.9}
{"angle": "C7-C5-C11", "value_degrees": 112.7}
{"angle": "C5-C7-C8", "value_degrees": 113.3}
{"angle": "C7-C8-C9", "value_degrees": 112.4}